## Conformers (calculated, gas phase, atoms numbered as in the SMILES, hydrogens last, machine-learned potential, ±0.1 kcal/mol)

### CSc1ccc2cccc([N+](=O)[O-])c2c1

conformer: shape | ΔE (kcal/mol)
1: C1-S2-C3-C4 178°; C9-C10-N11-O12 34° | 0.00
2: C1-S2-C3-C4 -61°; C9-C10-N11-O12 143° | 2.67

### CC/C=C/C=C/C=C/c1ccco1

1: C1-C2-C3-C4 118°; C3-C4-C5-C6 180°; C5-C6-C7-C8 180°; C7-C8-C9-C10 180° | 0.00
2: C1-C2-C3-C4 0°; C3-C4-C5-C6 -180°; C5-C6-C7-C8 -180°; C7-C8-C9-C10 -180° | 0.13
3: C1-C2-C3-C4 119°; C3-C4-C5-C6 180°; C5-C6-C7-C8 180°; C7-C8-C9-C10 -1° | 1.19
4: C1-C2-C3-C4 120°; C3-C4-C5-C6 -29°; C5-C6-C7-C8 180°; C7-C8-C9-C10 180° | 3.17
5: C1-C2-C3-C4 117°; C3-C4-C5-C6 28°; C5-C6-C7-C8 -179°; C7-C8-C9-C10 -180° | 3.19

### CC/C=C/C=C/C=C\c1ccco1

1: C1-C2-C3-C4 -118°; C3-C4-C5-C6 -180°; C5-C6-C7-C8 180°; C7-C8-C9-C10 179° | 0.00
2: C1-C2-C3-C4 0°; C3-C4-C5-C6 180°; C5-C6-C7-C8 -180°; C7-C8-C9-C10 180° | 0.13
3: C1-C2-C3-C4 118°; C3-C4-C5-C6 179°; C5-C6-C7-C8 -175°; C7-C8-C9-C10 24° | 1.06
4: C1-C2-C3-C4 -1°; C3-C4-C5-C6 -180°; C5-C6-C7-C8 -174°; C7-C8-C9-C10 24° | 1.15
5: C1-C2-C3-C4 120°; C3-C4-C5-C6 29°; C5-C6-C7-C8 -180°; C7-C8-C9-C10 -179° | 3.16

### CC(=O)C[C@@H](O)[C@H](O)c1ccco1

1: C1-C2-C4-C5 169°; C2-C4-C5-O6 61°; C4-C5-O6-H20 -63°; C4-C5-C7-O8 -177°; C5-C7-O8-H22 41°; hydrogen bond O6-H···O3 2.04 Å; hydrogen bond O8-H···O6 2.12 Å | 0.00
2: C1-C2-C4-C5 100°; C2-C4-C5-O6 -58°; C4-C5-O6-H20 165°; C4-C5-C7-O8 -172°; C5-C7-O8-H22 -86°; hydrogen bond O6-H···O8 2.15 Å | 1.59